Tautomers, computed (gas phase, 298.15 K, ±0.018 eV):

| tautomer A | tautomer B | ΔH (A to B) (eV) | ΔG (A to B) (eV) |
| --- | --- | --- | --- |
| CC(=O)NC(C)(C)CS | CC(O)=NC(C)(C)CS | 0.723 | 0.772 |
| CC(=O)NC(C)(C)CS | C=C(O)NC(C)(C)CS | 1.173 | 1.234 |